Isomers (calculated, gas phase, 298.15 K):

C7H15NO2 (±0.8 kJ/mol)

isomer: enthalpy above the lowest of these (kJ/mol)
C[C@@H](CN)CO[C@H]1C[C@@H]1O: 12.8
C[C@@H](CN)CO[C@@H]1C[C@H]1O: 11.8
C[C@@H](CN)CO[C@H]1C[C@H]1O: 0.0
C[C@@H](CN)CO[C@@H]1C[C@@H]1O: 3.6

C13H20N2O2 (±1.1 kJ/mol)

COCOc1nncc2c1C[C@@H](C(C)C)[C@H]2C: 1.6
COCOc1nncc2c1C[C@@H](C(C)C)[C@@H]2C: 0.0

C18H29NO2 (±4 kJ/mol)

C(=C/[C@@]12CCOCCC[C@@H]1N2)/[C@H]1CC[C@H]2CCCCO[C@@H]21: 154.7
C(=N/[C@@]12CCC[C@H]1CCOC2)/[C@@]12CCCC[C@@H]1CCOC2: 66.0
N[C@@H](COc1cccc(CCO)c1)C1CCCCCCC1: 0.0

C17H20 (±1.1 kJ/mol)

C#CC[C@@H](C=C)C[C@H](C=C)c1ccc(C)cc1: 0.0
C#CC[C@@H](C=C)C[C@@H](C=C)c1ccc(C)cc1: 0.0

C10H14O2 (±0.9 kJ/mol)

C#C[C@@H]1CCCC[C@H]1OC(C)=O: 0.3
C#C[C@@H]1CCCC[C@@H]1OC(C)=O: 0.0

C4H10BBrO3 (±1.7 kJ/mol)

COCC[C@@H](Br)B(O)O: 2.1
COC[C@@H](Br)CB(O)O: 0.0